Reaction enthalpies from bond strengths (calculated, gas phase, 298.15 K, bond dissociation enthalpies in kJ/mol, from a machine-learned potential, ±3 kJ/mol):

CC(=O)OC1CCC(=O)C(OC(C)=O)C1 + F → CF + CC(=O)OC1CCC(=O)C(OC=O)C1; broken C-C in CC(=O)OC1CCC(=O)C(OC(C)=O)C1 400.9, F-H in F 570.3; formed C-F in CF 461.5, C-H in CC(=O)OC1CCC(=O)C(OC=O)C1 415.8; ΔH 971.2 - 877.3 = 93.9 kJ/mol